Isomers, calculated (gas phase, 298.15 K, ±0.7 kcal/mol)

C15H18O3:

isomer                                enthalpy above the lowest of these (kcal/mol)
COc1ccc(CC(=O)C(=O)CC2CCC2)cc1        0.0
C=CO[C@@H](/C=C/CC(C)=O)c1ccc(OC)cc1  13.0
C=C[C@@H](O/C=C\CC(C)=O)c1ccc(OC)cc1  13.3

C12H18N2OSi:

isomer                              enthalpy above the lowest of these (kcal/mol)
C[Si](C)(C)CC(=O)/N=C/c1ccc(N)cc1   0.0
C[Si](C)(C)[C@@](N)(C#N)COc1ccccc1  20.0